Computed geometry (gas phase, Å, at the energy minimum):

16
C6H6N2O2
C -0.0846 -0.4765 -1.4080
C 1.1269 -0.8392 -0.8875
H 1.2650 0.5312 3.0177
C -0.4744 0.8922 1.8529
O -1.8431 -0.2460 -2.9615
C -0.0815 0.2561 0.6092
N -0.8290 0.2021 -0.4742
C 0.2733 0.9597 2.9576
C -0.6068 -0.7295 -2.7634
H 1.9550 -1.3724 -1.3150
H -2.1221 0.1772 -2.1351
H -1.4610 1.3324 1.8269
N 1.1153 -0.3678 0.3946
O 0.0031 -1.3112 -3.6191
H -0.0943 1.4549 3.8425
H 1.8583 -0.4631 1.0624
SMILES: C=Cc1nc(C(=O)O)c[nH]1